## Calculated conformers (gas phase, atoms numbered as in the SMILES, hydrogens last, machine-learned potential, ±0.4 kJ/mol)

### C=CCNC(=O)OC[N+](=O)[O-]

{"conformer": "1", "shape": "C1-C2-C3-N4 8°; C2-C3-N4-C5 -89°; C3-N4-C5-O6 -11°; N4-C5-O7-C8 -170°; C5-O7-C8-N9 80°", "energy_above_the_lowest_kj_per_mol": 0.00}
{"conformer": "2", "shape": "C1-C2-C3-N4 -122°; C2-C3-N4-C5 -102°; C3-N4-C5-O6 -9°; N4-C5-O7-C8 -171°; C5-O7-C8-N9 80°", "energy_above_the_lowest_kj_per_mol": 1.74}
{"conformer": "3", "shape": "C1-C2-C3-N4 120°; C2-C3-N4-C5 151°; C3-N4-C5-O6 -8°; N4-C5-O7-C8 -170°; C5-O7-C8-N9 80°", "energy_above_the_lowest_kj_per_mol": 2.92}
{"conformer": "4", "shape": "C1-C2-C3-N4 4°; C2-C3-N4-C5 -103°; C3-N4-C5-O6 -4°; N4-C5-O7-C8 171°; C5-O7-C8-N9 -82°", "energy_above_the_lowest_kj_per_mol": 3.12}
{"conformer": "5", "shape": "C1-C2-C3-N4 -121°; C2-C3-N4-C5 -93°; C3-N4-C5-O6 -6°; N4-C5-O7-C8 172°; C5-O7-C8-N9 -81°", "energy_above_the_lowest_kj_per_mol": 3.43}

19
C=CCNC(=O)OC[N+](=O)[O-] conformer 1, 0.00 kJ/mol
C -1.02 1.38 1.79
C -1.48 0.20 2.17
C -0.95 -1.13 1.69
N 0.25 -1.04 0.89
C 0.17 -0.88 -0.44
O -0.80 -0.97 -1.14
O 1.44 -0.64 -0.94
C 1.45 -0.25 -2.26
N 1.11 1.22 -2.40
O 0.78 1.83 -1.41
O 1.21 1.66 -3.53
H -0.22 1.49 1.07
H -1.45 2.29 2.17
H -2.30 0.14 2.88
H -1.71 -1.63 1.09
H -0.75 -1.78 2.55
H 1.11 -0.76 1.33
H 0.71 -0.77 -2.86
H 2.45 -0.36 -2.65

19
C=CCNC(=O)OC[N+](=O)[O-] conformer 2, 1.74 kJ/mol
C 0.76 -0.35 -3.59
C 0.17 -0.44 -2.40
C -0.47 0.72 -1.71
N 0.13 0.97 -0.41
C -0.49 0.57 0.72
O -1.61 0.13 0.83
O 0.35 0.77 1.80
C -0.11 0.23 2.97
N 0.16 -1.26 3.02
O -0.13 -1.80 4.08
O 0.62 -1.80 2.04
H 1.21 -1.21 -4.07
H 0.80 0.59 -4.12
H 0.14 -1.39 -1.87
H -1.52 0.53 -1.53
H -0.38 1.62 -2.32
H 1.11 1.16 -0.34
H -1.19 0.32 3.10
H 0.44 0.65 3.80

19
C=CCNC(=O)OC[N+](=O)[O-] conformer 3, 2.92 kJ/mol
C -2.00 2.32 -2.45
C -1.04 1.40 -2.31
C -0.17 1.30 -1.10
N -0.33 -0.00 -0.47
C 0.68 -0.56 0.21
O 1.82 -0.18 0.29
O 0.24 -1.72 0.82
C 1.13 -2.26 1.72
N 1.05 -1.53 3.05
O 1.72 -2.02 3.94
O 0.35 -0.54 3.13
H -2.19 3.04 -1.67
H -2.60 2.37 -3.34
H -0.87 0.68 -3.10
H 0.88 1.39 -1.37
H -0.40 2.10 -0.40
H -1.25 -0.35 -0.29
H 0.85 -3.28 1.93
H 2.16 -2.16 1.41

19
C=CCNC(=O)OC[N+](=O)[O-] conformer 4, 3.12 kJ/mol
C 0.72 2.35 1.94
C -0.56 2.40 1.59
C -1.31 1.29 0.91
N -0.56 0.07 0.74
C -0.03 -0.27 -0.44
O -0.16 0.30 -1.49
O 0.72 -1.42 -0.29
C 1.15 -1.96 -1.48
N 0.06 -2.80 -2.12
O -1.04 -2.81 -1.62
O 0.41 -3.41 -3.12
H 1.33 1.48 1.75
H 1.20 3.19 2.42
H -1.14 3.29 1.79
H -1.63 1.61 -0.08
H -2.22 1.06 1.48
H -0.34 -0.51 1.53
H 1.41 -1.22 -2.23
H 1.97 -2.64 -1.28

### OC(=S)CCF

{"conformer": "1", "shape": "H7-O1-C2-S3 0°; O1-C2-C4-C5 -152°; C2-C4-C5-F6 69°", "energy_above_the_lowest_kj_per_mol": 0.00}
{"conformer": "2", "shape": "H7-O1-C2-S3 0°; O1-C2-C4-C5 -76°; C2-C4-C5-F6 179°", "energy_above_the_lowest_kj_per_mol": 2.03}
{"conformer": "3", "shape": "H7-O1-C2-S3 -174°; O1-C2-C4-C5 -54°; C2-C4-C5-F6 67°", "energy_above_the_lowest_kj_per_mol": 14.46}
{"conformer": "4", "shape": "H7-O1-C2-S3 178°; O1-C2-C4-C5 -93°; C2-C4-C5-F6 177°", "energy_above_the_lowest_kj_per_mol": 28.22}
{"conformer": "5", "shape": "H7-O1-C2-S3 180°; O1-C2-C4-C5 -57°; C2-C4-C5-F6 -61°", "energy_above_the_lowest_kj_per_mol": 32.65}

11
OC(=S)CCF conformer 1, 0.00 kJ/mol
O 1.30 -1.57 0.79
C 1.00 -0.37 0.28
S 2.12 0.64 -0.33
C -0.47 -0.10 0.41
C -1.04 0.82 -0.64
F -1.03 0.16 -1.86
H 2.26 -1.68 0.71
H -1.00 -1.05 0.41
H -0.63 0.35 1.40
H -0.44 1.72 -0.75
H -2.07 1.07 -0.41

11
OC(=S)CCF conformer 2, 2.03 kJ/mol
O 0.35 0.55 1.76
C -0.53 -0.14 1.02
S -2.10 -0.26 1.41
C 0.12 -0.71 -0.20
C 0.35 0.39 -1.23
F 0.97 -0.15 -2.34
H -0.13 0.92 2.51
H -0.51 -1.48 -0.63
H 1.09 -1.13 0.07
H 1.00 1.17 -0.83
H -0.60 0.83 -1.55

11
OC(=S)CCF conformer 3, 14.46 kJ/mol
O -0.86 -1.29 -1.11
C 0.37 -1.11 -0.61
S 1.65 -1.89 -1.23
C 0.45 -0.16 0.55
C -0.17 1.19 0.28
F -1.56 1.05 0.12
H -1.48 -0.68 -0.68
H 1.49 -0.02 0.82
H -0.07 -0.61 1.41
H -0.02 1.88 1.11
H 0.21 1.64 -0.64

11
OC(=S)CCF conformer 4, 28.22 kJ/mol
O 1.64 1.21 -0.53
C 1.00 0.61 0.49
S 1.07 1.24 1.98
C 0.19 -0.60 0.13
C -1.24 -0.19 -0.16
F -1.96 -1.31 -0.56
H 1.52 0.69 -1.33
H 0.20 -1.31 0.95
H 0.60 -1.10 -0.76
H -1.71 0.21 0.74
H -1.30 0.55 -0.96